Enthalpies of homolysis (calculated, isolated molecules, 298.15 K, ±0.5 kcal/mol)

CC(=O)CC(C)CN(C)C

| bond | radicals formed | enthalpy of homolysis (kcal/mol) |
| --- | --- | --- |
| C-N | C[N]CC(C)CC(C)=O + [CH3] | 78.7 |
| C-N | [CH2]C(C)CC(C)=O + C[N]C | 81.4 |
| C-C | C[CH]CC(C)=O + [CH2]N(C)C | 81.8 |
| C-C | [CH2]C(C)=O + C[CH]CN(C)C | 84.4 |
| C-C | [CH3] + CC(C[C]=O)CN(C)C | 85.4 |
| C-C | C[C]=O + [CH2]C(C)CN(C)C | 85.7 |
| C-C | CC(=O)C[CH]CN(C)C + [CH3] | 89.4 |
| C-H | CC(=O)[CH]C(C)CN(C)C + [H] | 92.9 |
| C-H | CC(=O)CC(C)[CH]N(C)C + [H] | 93.3 |
| C-H | [CH2]N(C)CC(C)CC(C)=O + [H] | 93.4 |
| C-H | C[C](CC(C)=O)CN(C)C + [H] | 97.2 |
| C-H | [CH2]C(=O)CC(C)CN(C)C + [H] | 97.5 |
| C-H | [CH2]C(CC(C)=O)CN(C)C + [H] | 101.8 |

N#CCC=CCS

| bond | radicals formed | enthalpy of homolysis (kcal/mol) |
| --- | --- | --- |
| C-S | [CH2]C=CCC#N + [SH] | 60.5 |
| C-H | N#C[CH]C=CCS + [H] | 81.6 |
| C-H | N#CCC=C[CH]S + [H] | 83.2 |
| S-H | N#CCC=CC[S] + [H] | 87.7 |
| C-C | [CH2]C#N + [CH]=CCS | 94.1 |
| C-C | [CH]=CCC#N + [CH2]S | 96.0 |
| C-C | [C]#N + [CH2]C=CCS | 105.1 |
| C-H | N#CCC=[C]CS + [H] | 108.8 |
| C-H | N#CC[C]=CCS + [H] | 110.8 |